**Reaction energies, computed (gas phase, 298.15 K, ±0.4 to 0.9 kcal/mol)**

reaction	type	reaction enthalpy (kcal/mol)	ΔG (kcal/mol)	log10 K
Nc1ccc(C(N)CCO)cc1 + C → Cc1ccc(N)cc1 + NCCCO	exchange of groups with methane	5.4	2.1	-1.5
Nc1ccc(C(N)CCO)cc1 + C → CC(N)c1ccc(N)cc1 + CCO	exchange of groups with methane	5.1	1.9	-1.4
COC(=O)OCC(=O)O + O → COC(=O)O + O=C(O)CO	hydrolysis of the C(=O)-O bond	0.7	-0.8	0.6
COC(=O)OCC(=O)O + C → CCOC(=O)OC + O=CO	exchange of groups with methane	5.4	3.1	-2.3
CC(C)(C)COP(=O)(O)OP(=O)(O)O + ClCl → CC(C)(CCl)COP(=O)(O)OP(=O)(O)O + Cl	chlorination of a saturated carbon	-28.3	-27.4	20.1
CC(C)(C)COP(=O)(O)OP(=O)(O)O + O → CC(C)(C)CO + O=P(O)(O)OP(=O)(O)O	hydrolysis of the phosphate	3.7	2.0	-1.5
Cc1nnc(Cl)n1C + ClCl → Cn1c(Cl)nnc1CCl + Cl	chlorination of a saturated carbon	-25.4	-24.7	18.1
Cc1nnc(Cl)n1C + ClCl → Cc1nnc(Cl)n1CCl + Cl	chlorination of a saturated carbon	-26.8	-25.7	18.9
CN(C)C(=C=O)Cc1ccc(Cl)cc1 + ClCl → CN(C)C(=C=O)C(Cl)c1ccc(Cl)cc1 + Cl	chlorination of a saturated carbon	-29.2	-28.6	21.0
CN(C)C(=C=O)Cc1ccc(Cl)cc1 + ClCl → CN(CCl)C(=C=O)Cc1ccc(Cl)cc1 + Cl	chlorination of a saturated carbon	-34.1	-33.1	24.2
[SiH3]C(Br)CBr + Cl → [SiH3]C(Br)CCl + Br	exchange of bromine for chlorine	2.4	2.4	-1.7
[SiH3]C(Br)CBr + Cl → [SiH3]C(Cl)CBr + Br	exchange of bromine for chlorine	3.1	3.1	-2.2
O=C(O)c1ccc2ccc(F)cc2n1 + CO → COC(=O)c1ccc2ccc(F)cc2n1 + O	esterification with methanol	-1.7	-0.8	0.6
O=C(O)c1ccc2ccc(F)cc2n1 + C → Cc1ccc2ccc(F)cc2n1 + O=CO	exchange of groups with methane	8.3	5.4	-3.9
CCOc1cn[nH]n1 + C → CC + COc1cn[nH]n1	exchange of groups with methane	5.9	5.2	-3.8
CCOc1cn[nH]n1 + O[N+](=O)[O-] → CCOc1n[nH]nc1[N+](=O)[O-] + O	nitration of the aromatic ring with nitric acid	-22.0	-20.7	15.1
CS(=O)(=O)Cc1ccncc1 + O[N+](=O)[O-] → CS(=O)(=O)Cc1ccncc1[N+](=O)[O-] + O	nitration of the aromatic ring with nitric acid	-25.8	-23.9	17.5
CS(=O)(=O)Cc1ccncc1 + ClCl → CS(=O)(=O)Cc1ccncc1Cl + Cl	chlorination of the aromatic ring	-28.9	-28.1	20.6
CS(=O)COCOCCN + ClCl → CS(=O)COCOC(Cl)CN + Cl	chlorination of a saturated carbon	-35.1	-33.0	24.2
CS(=O)COCOCCN + C → CCN + COCOCS(C)=O	exchange of groups with methane	5.6	3.3	-2.4
CCOC(=O)C(N)C(F)(F)F + O → CCO + NC(C(=O)O)C(F)(F)F	hydrolysis of the C(=O)-O bond	5.8	4.2	-3.1
CCOC(=O)C(N)C(F)(F)F + ClCl → CCOC(=O)C(N)(Cl)C(F)(F)F + Cl	chlorination of a saturated carbon	-27.7	-26.8	19.6
c1ccc2c(C3CO3)cccc2c1 + O[N+](=O)[O-] → O=[N+]([O-])c1ccc(C2CO2)c2ccccc12 + O	nitration of the aromatic ring with nitric acid	-26.7	-25.3	18.6
c1ccc2c(C3CO3)cccc2c1 + O[N+](=O)[O-] → O=[N+]([O-])c1ccc2c(C3CO3)cccc2c1 + O	nitration of the aromatic ring with nitric acid	-30.6	-29.2	21.4